Bond dissociation enthalpy by substituent, calculated (isolated molecules, 298.15 K, ±3 kJ/mol):

substituent: molecule, product, bond dissociation enthalpy (kJ/mol)
methoxy: COc1ccc2ccc(NC(C)=O)cc2n1, COc1ccc2ccc(NC(C)=O)[c]c2n1 + [H], 482
methylthio: CSc1ccc2ccc(NC(C)=O)cc2n1, CSc1ccc2ccc(NC(C)=O)[c]c2n1 + [H], 482
aminomethyl: CC(=O)Nc1ccc2ccc(CN)nc2c1, CC(=O)Nc1[c]c2nc(CN)ccc2cc1 + [H], 482
isopropyl: CC(=O)Nc1ccc2ccc(C(C)C)nc2c1, CC(=O)Nc1[c]c2nc(C(C)C)ccc2cc1 + [H], 483
ethyl: CCc1ccc2ccc(NC(C)=O)cc2n1, CCc1ccc2ccc(NC(C)=O)[c]c2n1 + [H], 483
hydroxymethyl: CC(=O)Nc1ccc2ccc(CO)nc2c1, CC(=O)Nc1[c]c2nc(CO)ccc2cc1 + [H], 483
vinyl: C=Cc1ccc2ccc(NC(C)=O)cc2n1, C=Cc1ccc2ccc(NC(C)=O)[c]c2n1 + [H], 483
acetyl: CC(=O)Nc1ccc2ccc(C(C)=O)nc2c1, CC(=O)Nc1[c]c2nc(C(C)=O)ccc2cc1 + [H], 483
methoxycarbonyl: COC(=O)c1ccc2ccc(NC(C)=O)cc2n1, COC(=O)c1ccc2ccc(NC(C)=O)[c]c2n1 + [H], 484
chloro: CC(=O)Nc1ccc2ccc(Cl)nc2c1, CC(=O)Nc1[c]c2nc(Cl)ccc2cc1 + [H], 484
trifluoromethyl: CC(=O)Nc1ccc2ccc(C(F)(F)F)nc2c1, CC(=O)Nc1[c]c2nc(C(F)(F)F)ccc2cc1 + [H], 485
cyano: CC(=O)Nc1ccc2ccc(C#N)nc2c1, CC(=O)Nc1[c]c2nc(C#N)ccc2cc1 + [H], 485